Tautomers (computed, isolated molecules, 298.15 K, machine-learned potential, ±3 kJ/mol)

tautomer A: tautomer B; ΔH (A to B) (kJ/mol); ΔG (A to B) (kJ/mol)
C=Cc1cccc(NC(=O)CC2CC2)c1: C=Cc1cccc(NC(O)=CC2CC2)c1; 97; 97
C=Cc1cccc(NC(=O)CC2CC2)c1: C=Cc1cccc(N=C(O)CC2CC2)c1; 45; 46